# Calculated geometry (gas phase, Å, at the energy minimum)

## O=C(NCO)Nc1ccccc1, C8H10N2O2

22
O=C(NCO)Nc1ccccc1 C8H10N2O2
O -0.640 -0.048 1.837
C 0.258 0.586 1.311
N 0.974 1.548 2.003
C 0.487 1.857 3.329
O -0.797 2.426 3.343
N 0.682 0.420 0.019
C 0.160 -0.439 -0.964
C -0.963 -1.243 -0.768
C -1.407 -2.052 -1.810
C -0.754 -2.076 -3.036
C 0.364 -1.271 -3.223
C 0.817 -0.457 -2.196
H 1.287 2.338 1.463
H 0.510 0.936 3.907
H 1.161 2.584 3.771
H -1.396 1.728 3.060
H 1.535 0.889 -0.230
H -1.467 -1.237 0.182
H -2.276 -2.674 -1.650
H -1.109 -2.712 -3.833
H 0.888 -1.274 -4.168
H 1.687 0.170 -2.348

Rotational constants (GHz): 3.096, 0.423, 0.383

## C#CC/C=C/c1cccc([C@H]2CO2)c1, C13H12O

26
C#CC/C=C/c1cccc([C@H]2CO2)c1 C13H12O
C -3.074 -0.838 -4.132
C -3.040 -0.083 -3.193
C -2.997 0.827 -2.053
C -1.858 0.589 -1.099
C -0.930 -0.361 -1.237
C 0.185 -0.625 -0.319
C 1.050 -1.685 -0.606
C 2.110 -1.990 0.239
C 2.325 -1.236 1.384
C 1.481 -0.165 1.678
C 1.739 0.662 2.884
C 1.820 2.124 2.806
O 0.667 1.482 3.350
C 0.417 0.130 0.835
H -3.113 -1.497 -4.963
H -3.941 0.753 -1.506
H -2.948 1.855 -2.422
H -1.837 1.260 -0.248
H -0.991 -1.014 -2.101
H 0.880 -2.278 -1.495
H 2.763 -2.819 0.007
H 3.145 -1.473 2.049
H 2.295 0.172 3.676
H 1.667 2.594 1.842
H 2.422 2.670 3.521
H -0.237 0.947 1.104

Rotational constants (GHz): 1.305, 0.333, 0.270

## C#CC/C=C\c1cccc([C@H]2CO2)c1, C13H12O

26
C#CC/C=C\c1cccc([C@H]2CO2)c1 C13H12O
C 0.214 3.978 0.341
C 0.047 3.226 -0.586
C -0.130 2.290 -1.698
C 1.172 1.692 -2.162
C 1.626 0.468 -1.867
C 0.993 -0.525 -0.984
C 1.057 -1.880 -1.320
C 0.478 -2.841 -0.501
C -0.168 -2.468 0.671
C -0.225 -1.123 1.029
C -0.914 -0.692 2.270
C -2.259 -1.171 2.602
O -1.113 -1.684 3.279
C 0.364 -0.163 0.211
H 0.357 4.645 1.154
H -0.595 2.822 -2.530
H -0.819 1.503 -1.393
H 1.772 2.317 -2.812
H 2.550 0.153 -2.337
H 1.563 -2.177 -2.229
H 0.538 -3.885 -0.773
H -0.600 -3.210 1.328
H -0.618 0.278 2.654
H -2.915 -0.559 3.207
H -2.737 -1.868 1.924
H 0.360 0.874 0.524

Rotational constants (GHz): 0.937, 0.485, 0.337

## CC(C)c1cc(-c2ccc([N+](=O)[O-])cc2)on1, C12H12N2O3

29
CC(C)c1cc(-c2ccc([N+](=O)[O-])cc2)on1 C12H12N2O3
C 1.469 -2.919 -2.644
C 1.587 -1.424 -2.934
C 3.025 -0.941 -2.757
C 0.663 -0.642 -2.056
C 0.649 -0.566 -0.635
C -0.378 0.280 -0.360
C -0.942 0.796 0.882
C -0.417 0.384 2.111
C -0.941 0.866 3.298
C -1.996 1.764 3.239
N -2.556 2.279 4.494
O -3.480 3.075 4.417
O -2.063 1.880 5.539
C -2.540 2.190 2.038
C -2.007 1.701 0.855
O -0.948 0.690 -1.507
N -0.280 0.099 -2.580
H 2.121 -3.484 -3.309
H 1.765 -3.138 -1.618
H 0.447 -3.267 -2.785
H 1.273 -1.235 -3.961
H 3.695 -1.498 -3.412
H 3.116 0.118 -2.990
H 3.359 -1.093 -1.729
H 1.303 -1.062 0.059
H 0.404 -0.318 2.138
H -0.551 0.560 4.256
H -3.362 2.888 2.042
H -2.413 2.018 -0.093

Rotational constants (GHz): 1.682, 0.173, 0.162

## C=C(C)COC(=O)OCOC(C)=O, C8H12O5

25
C=C(C)COC(=O)OCOC(C)=O C8H12O5
C 1.015 0.866 3.941
C 0.934 1.482 2.761
C 1.924 2.504 2.294
C -0.211 1.199 1.844
O 0.338 0.771 0.578
C -0.565 0.629 -0.382
O -1.747 0.814 -0.283
O 0.085 0.250 -1.498
C -0.752 -0.013 -2.605
O -1.288 -1.313 -2.515
C -0.484 -2.315 -2.974
C -1.141 -3.642 -2.764
O 0.588 -2.124 -3.474
H 1.810 1.094 4.637
H 0.288 0.123 4.239
H 1.426 3.451 2.079
H 2.403 2.176 1.373
H 2.690 2.676 3.046
H -0.860 0.416 2.232
H -0.810 2.093 1.668
H -0.117 0.079 -3.477
H -1.600 0.661 -2.607
H -0.516 -4.424 -3.179
H -1.289 -3.806 -1.698
H -2.121 -3.646 -3.236

Rotational constants (GHz): 1.761, 0.303, 0.298

## N#C[C@](O)(CC1CCC1)c1ccc(N)cc1, C13H16N2O

32
N#C[C@](O)(CC1CCC1)c1ccc(N)cc1 C13H16N2O
N 3.381 0.052 1.735
C 2.563 0.537 1.077
C 1.516 1.171 0.237
O 2.056 2.338 -0.369
C 0.394 1.672 1.153
C -0.326 0.589 1.927
C -1.409 -0.278 1.237
C -2.225 -0.212 2.546
C -1.410 1.041 2.931
C 1.013 0.190 -0.805
C 1.309 -1.169 -0.776
C 0.782 -2.033 -1.728
C -0.052 -1.553 -2.738
N -0.630 -2.422 -3.659
C -0.343 -0.186 -2.773
C 0.183 0.670 -1.820
H 2.686 2.058 -1.039
H -0.311 2.210 0.517
H 0.835 2.397 1.841
H 0.392 -0.056 2.439
H -1.121 -1.254 0.852
H -1.896 0.285 0.440
H -3.305 -0.114 2.470
H -1.989 -1.050 3.201
H -1.118 1.175 3.970
H -1.901 1.950 2.577
H 1.956 -1.566 -0.006
H 1.022 -3.087 -1.688
H -0.890 -1.999 -4.533
H -0.130 -3.284 -3.797
H -0.987 0.203 -3.551
H -0.046 1.726 -1.866

Rotational constants (GHz): 0.684, 0.409, 0.322